Calculated enthalpies of homolysis (isolated molecules, 298.15 K, some bonds left out, ±0.5 kcal/mol)

**O=C(O)N1C=CNC=C1**

bond  radicals formed           enthalpy of homolysis (kcal/mol)
C-N   O=[C]O + C1=CNC=C[N]1     64.7
N-H   O=C(O)N1C=C[N]C=C1 + [H]  67.9
C-H   O=C(O)N1[C]=CNC=C1 + [H]  97.7
C-H   O=C(O)N1C=[C]NC=C1 + [H]  106.8
C-O   O=[C]N1C=CNC=C1 + [OH]    108.8

**OB(O)N1C=CNC=C1**

bond  radicals formed          enthalpy of homolysis (kcal/mol)
N-H   OB(O)N1C=C[N]C=C1 + [H]  65.4
O-H   [O]B(O)N1C=CNC=C1 + [H]  81.7
B-N   O[B]O + C1=CNC=C[N]1     87.6
C-H   OB(O)N1[C]=CNC=C1 + [H]  97.0
C-H   OB(O)N1C=[C]NC=C1 + [H]  103.1
B-O   [OH] + O[B]N1C=CNC=C1    144.8

**[SiH3]N1C=CNC=C1**

bond  radicals formed           enthalpy of homolysis (kcal/mol)
N-Si  [SiH3] + C1=CNC=C[N]1     60.3
N-H   [SiH3]N1C=C[N]C=C1 + [H]  63.1
Si-H  [SiH2]N1C=CNC=C1 + [H]    87.1
C-H   [SiH3]N1[C]=CNC=C1 + [H]  100.1
C-H   [SiH3]N1C=[C]NC=C1 + [H]  100.9

**BrC1=CC1**

bond  radicals formed    enthalpy of homolysis (kcal/mol)
C-Br  [Br] + [C]1=CC1    77.3
C-H   BrC1=C[CH]1 + [H]  100.0
C-H   BrC1=[C]C1 + [H]   111.2

**C#CC1=CC1**

bond  radicals formed     enthalpy of homolysis (kcal/mol)
C-H   C#CC1=C[CH]1 + [H]  99.4
C-H   C#CC1=[C]C1 + [H]   108.5
C-H   [C]#CC1=CC1 + [H]   130.5
C-C   [C]#C + [C]1=CC1    137.3

**C#CC1=CC1C1CO1**

bond  radicals formed          enthalpy of homolysis (kcal/mol)
C-C   C#CC1=C[CH]1 + [CH]1CO1  96.6
C-H   C#CC1=C[C]1C1CO1 + [H]   98.7
C-H   C#CC1=CC1[C]1CO1 + [H]   101.7
C-H   C#CC1=CC1C1[CH]O1 + [H]  103.6
C-H   C#CC1=[C]C1C1CO1 + [H]   107.6
C-H   [C]#CC1=CC1C1CO1 + [H]   131.5
C-C   [C]#C + [C]1=CC1C1CO1    136.2

**C#CC1=CC1CC(=O)O**

bond  radicals formed             enthalpy of homolysis (kcal/mol)
C-C   C#CC1=C[CH]1 + [CH2]C(=O)O  85.7
C-C   C#CC1=CC1[CH2] + O=[C]O     88.2
C-H   C#CC1=CC1[CH]C(=O)O + [H]   89.8
C-H   C#CC1=C[C]1CC(=O)O + [H]    98.6
C-H   C#CC1=[C]C1CC(=O)O + [H]    107.5
C-O   C#CC1=CC1C[C]=O + [OH]      109.1
O-H   C#CC1=CC1CC([O])=O + [H]    109.4
C-H   [C]#CC1=CC1CC(=O)O + [H]    131.1
C-C   [C]#C + O=C(O)CC1[C]=C1     136.3

**C#CC1C=C1S(C)(=O)=O**

bond  radicals formed                enthalpy of homolysis (kcal/mol)
C-S   C#CC1C=C1[S](=O)=O + [CH3]     74.2
C-S   C#CC1[C]=C1 + C[S](=O)=O       74.7
C-H   C#C[C]1C=C1S(C)(=O)=O + [H]    90.9
C-H   C#CC1C=C1S([CH2])(=O)=O + [H]  105.1
C-H   C#CC1[C]=C1S(C)(=O)=O + [H]    110.0
C-C   [C]#C + CS(=O)(=O)C1=C[CH]1    118.8
C-H   [C]#CC1C=C1S(C)(=O)=O + [H]    132.0